Computed electron affinities of radicals (gas phase, 298.15 K, ±0.02 eV)

radical: anion | electron affinity (eV)
CN(C)CNC(=O)[CH]F: CN(C)CNC(=O)[CH-]F | 1.512
CN(C)[CH]C(=O)NCS: CN(C)[CH-]C(=O)NCS | 1.546
CN(C)CC(=O)NC[S]: CN(C)CC(=O)NC[S-] | 2.450
CN(C)C[N]C(=O)CF: CN(C)C[N-]C(=O)CF | 3.045
CN(C)CC(=O)[N]CS: CN(C)CC(=O)[N-]CS | 3.181